**Computed bond dissociation enthalpies (gas phase, 298.15 K, machine-learned potential, ±0.02 eV)**

CC(C)(C)COC(=O)NCBr:

bond: radicals formed | bond dissociation enthalpy (eV)
- C-C: methyl radical, [CH3] + C[C](C)COC(=O)NCBr | 3.818
- C-C: tert-butyl radical, C[C](C)C + [CH2]OC(=O)NCBr | 3.816
- C-O: [CH2]C(C)(C)C + [O]C(=O)NCBr | 4.015
- C-O: CC(C)(C)C[O] + O=[C]NCBr | 4.370
- C-N: CC(C)(C)CO[C]=O + [NH]CBr | 4.405
- C-N: CC(C)(C)COC([NH])=O + [CH2]Br | 4.179
- C-Br: [CH2]NC(=O)OCC(C)(C)C + bromine atom, [Br] | 2.836
- C-H: [CH2]C(C)(C)COC(=O)NCBr + hydrogen atom, [H] | 4.450
- C-H: CC(C)(C)[CH]OC(=O)NCBr + hydrogen atom, [H] | 4.293
- N-H: CC(C)(C)COC(=O)[N]CBr + hydrogen atom, [H] | 4.722
- C-H: CC(C)(C)COC(=O)N[CH]Br + hydrogen atom, [H] | 4.188

CC(C)(C)COC(=O)NCC(=O)O:

- C-C: methyl radical, [CH3] + C[C](C)COC(=O)NCC(=O)O | 3.834
- C-C: tert-butyl radical, C[C](C)C + [CH2]OC(=O)NCC(=O)O | 3.794
- C-O: [CH2]C(C)(C)C + [O]C(=O)NCC(=O)O | 3.964
- C-O: CC(C)(C)C[O] + O=[C]NCC(=O)O | 4.300
- C-N: CC(C)(C)CO[C]=O + [NH]CC(=O)O | 4.389
- C-N: CC(C)(C)COC([NH])=O + [CH2]C(=O)O | 3.973
- C-C: [CH2]NC(=O)OCC(C)(C)C + O=[C]O | 3.739
- C-O: CC(C)(C)COC(=O)NC[C]=O + hydroxyl radical, [OH] | 4.758
- C-H: [CH2]C(C)(C)COC(=O)NCC(=O)O + hydrogen atom, [H] | 4.456
- C-H: CC(C)(C)[CH]OC(=O)NCC(=O)O + hydrogen atom, [H] | 4.282
- N-H: CC(C)(C)COC(=O)[N]CC(=O)O + hydrogen atom, [H] | 4.747
- C-H: CC(C)(C)COC(=O)N[CH]C(=O)O + hydrogen atom, [H] | 3.614
- O-H: CC(C)(C)COC(=O)NCC([O])=O + hydrogen atom, [H] | 4.799